Vibrations (calculated, isolated molecules, harmonic):

**F[C@@H]1C[N@]1Oc1ccccc1, C8H8FNO**

Vibrational wavenumbers, cm⁻¹: 37, 43, 157, 188, 290, 324, 386, 417, 463, 510, 608, 620, 650, 700, 761, 776, 799, 834, 837, 902, 935, 978, 996, 1016, 1032, 1045, 1084, 1101, 1118, 1155, 1170, 1186, 1192, 1258, 1279, 1334, 1352, 1406, 1486, 1492, 1527, 1643, 1649, 3148, 3185, 3192, 3198, 3205, 3213, 3236, 3252
Zero-point energy: 385 kJ/mol
Entropy at 298.15 K (vibrations below 60 cm^-1 counted as 60): 396.0 J/(mol K)
Rotational constants (GHz): 2.823, 0.659, 0.627

**CC(=O)C(CO)CO, C5H10O3**

Vibrational wavenumbers, cm⁻¹: 74, 114, 153, 168, 215, 243, 327, 346, 432, 500, 524, 576, 664, 712, 805, 892, 937, 967, 998, 1000, 1077, 1109, 1136, 1186, 1222, 1235, 1295, 1369, 1388, 1401, 1410, 1433, 1463, 1476, 1487, 1506, 1526, 1757, 3012, 3022, 3046, 3052, 3097, 3107, 3120, 3164, 3740, 3780
Zero-point energy: 402 kJ/mol
Entropy at 298.15 K (vibrations below 60 cm^-1 counted as 60): 383.1 J/(mol K)
Rotational constants (GHz): 2.480, 1.929, 1.429